Conformers of C=C[C@@H](CC)C[C@H](C=C)C(N)=O (computed, gas phase, atoms numbered as in the SMILES, hydrogens last, ±0.1 kcal/mol)

conformer,shape,ΔE (kcal/mol)
1,C1-C2-C3-C4 115°; C2-C3-C4-C5 -64°; C2-C3-C6-C7 60°; C3-C6-C7-C8 -179°; C6-C7-C8-C9 113°,0.00
2,C1-C2-C3-C4 114°; C2-C3-C4-C5 -173°; C2-C3-C6-C7 60°; C3-C6-C7-C8 -178°; C6-C7-C8-C9 114°,0.61
3,C1-C2-C3-C4 114°; C2-C3-C4-C5 -65°; C2-C3-C6-C7 56°; C3-C6-C7-C8 49°; C6-C7-C8-C9 117°,1.17
4,C1-C2-C3-C4 112°; C2-C3-C4-C5 -175°; C2-C3-C6-C7 54°; C3-C6-C7-C8 49°; C6-C7-C8-C9 117°,1.89
5,C1-C2-C3-C4 122°; C2-C3-C4-C5 -61°; C2-C3-C6-C7 179°; C3-C6-C7-C8 -156°; C6-C7-C8-C9 121°,2.49